Molecules relaxed and distorted: calculated positions (Å); atoms in the order of the SMILES, hydrogens last

C=CCCC=C=Cc1ccc(C#N)cc1:

Relaxed:
28
positions
C -2.038 -2.105 1.030
C -1.573 -2.377 -0.189
C -2.369 -2.256 -1.450
C -1.732 -1.292 -2.458
C -1.723 0.127 -1.957
C -0.639 0.817 -1.724
C 0.464 1.485 -1.468
C 1.153 1.471 -0.171
C 2.328 2.210 -0.010
C 3.003 2.218 1.201
C 2.504 1.480 2.275
C 3.192 1.487 3.532
N 3.747 1.491 4.549
C 1.328 0.737 2.125
C 0.662 0.734 0.913
H -1.419 -2.220 1.908
H -3.056 -1.768 1.179
H -0.545 -2.707 -0.301
H -3.383 -1.929 -1.213
H -2.450 -3.238 -1.923
H -2.295 -1.335 -3.393
H -0.711 -1.605 -2.678
H -2.686 0.590 -1.761
H 0.906 2.092 -2.252
H 2.716 2.782 -0.842
H 3.911 2.790 1.323
H 0.949 0.168 2.962
H -0.245 0.157 0.796

0.290 eV higher:
28
positions
C -2.038 -2.105 1.030
C -1.573 -2.377 -0.189
C -2.369 -2.256 -1.450
C -1.732 -1.292 -2.458
C -1.723 0.127 -1.957
C -0.639 0.817 -1.724
C 0.464 1.485 -1.468
C 1.153 1.471 -0.171
C 2.328 2.210 -0.010
C 3.003 2.218 1.201
C 2.504 1.480 2.275
C 3.192 1.487 3.532
N 3.747 1.491 4.549
C 1.298 0.691 2.192
C 0.662 0.734 0.913
H -1.419 -2.220 1.908
H -3.056 -1.768 1.179
H -0.545 -2.707 -0.301
H -3.383 -1.929 -1.213
H -2.450 -3.238 -1.923
H -2.295 -1.335 -3.393
H -0.711 -1.605 -2.678
H -2.686 0.590 -1.761
H 0.906 2.092 -2.252
H 2.716 2.782 -0.842
H 3.911 2.790 1.323
H 0.949 0.168 2.962
H -0.245 0.157 0.796

C#Cc1cccc(COC)c1:

0.725 eV higher:
21
positions
C 3.172 2.185 -2.054
C 2.222 1.796 -1.353
C 1.091 1.472 -0.608
C 0.045 2.286 -0.401
C -1.034 1.911 0.358
C -1.140 0.693 0.919
C -0.099 -0.236 0.735
C -0.095 -1.602 1.395
O -1.388 -2.226 1.126
C -1.578 -2.592 -0.182
C 1.043 0.157 -0.056
H 4.000 2.431 -2.607
H 0.091 3.310 -0.811
H -1.910 2.640 0.527
H -1.936 0.325 1.522
H 0.689 -2.234 0.988
H -0.012 -1.561 2.431
H -2.544 -3.104 -0.315
H -0.812 -3.303 -0.588
H -1.592 -1.735 -0.848
H 1.807 -0.524 -0.189

Relaxed:
21
positions
C 3.170 2.149 -2.041
C 2.218 1.824 -1.375
C 1.087 1.435 -0.590
C 0.032 2.323 -0.378
C -1.065 1.928 0.379
C -1.116 0.656 0.930
C -0.068 -0.243 0.726
C -0.126 -1.620 1.340
O -1.370 -2.259 1.151
C -1.587 -2.607 -0.201
C 1.023 0.150 -0.037
H 4.007 2.439 -2.627
H 0.077 3.314 -0.808
H -1.881 2.620 0.538
H -1.972 0.342 1.512
H 0.685 -2.236 0.933
H 0.008 -1.554 2.419
H -2.545 -3.115 -0.249
H -0.802 -3.281 -0.558
H -1.613 -1.724 -0.844
H 1.838 -0.540 -0.214

O=C1N[C@@H](S)[C@@H]1C1CCC1:

0.324 eV higher:
21
positions
O 1.620 1.879 -0.630
C 0.512 1.465 -0.844
N -0.669 2.044 -0.988
C -1.430 0.828 -1.121
S -2.386 0.677 -2.653
C -0.088 0.057 -1.025
C 0.016 -0.884 0.157
C 1.424 -1.289 0.549
C 0.975 -1.262 2.048
C -0.163 -0.309 1.613
H -0.916 3.078 -0.948
H -2.131 0.610 -0.315
H -1.393 0.789 -3.493
H 0.174 -0.418 -1.952
H -0.620 -1.719 0.044
H 2.155 -0.519 0.378
H 1.808 -2.272 0.263
H 1.649 -0.850 2.848
H 0.577 -2.215 2.420
H 0.149 0.742 1.654
H -1.143 -0.403 2.038

Relaxed:
21
positions
O 1.630 1.888 -0.624
C 0.528 1.458 -0.841
N -0.690 2.066 -1.001
C -1.448 0.835 -1.150
S -2.415 0.641 -2.659
C -0.105 0.064 -1.006
C 0.025 -0.866 0.174
C 1.442 -1.313 0.604
C 0.964 -1.235 2.071
C -0.180 -0.310 1.604
H -0.973 3.032 -0.990
H -2.147 0.647 -0.334
H -1.384 0.782 -3.501
H 0.198 -0.419 -1.935
H -0.612 -1.740 0.021
H 2.168 -0.531 0.385
H 1.806 -2.267 0.230
H 1.660 -0.844 2.808
H 0.580 -2.195 2.415
H 0.117 0.737 1.663
H -1.159 -0.433 2.063

COC(=O)C[C@@H](N=O)[S@@](C)=O:

Relaxed:
20
positions
C 1.734 -1.968 -2.864
O 1.404 -0.738 -2.205
C 0.422 -0.837 -1.307
O -0.167 -1.859 -1.058
C 0.121 0.498 -0.677
C -0.637 0.321 0.615
N 0.126 -0.364 1.697
O 1.292 -0.518 1.436
S -1.101 1.986 1.235
C -1.842 1.480 2.793
O 0.158 2.691 1.547
H 0.870 -2.351 -3.402
H 2.537 -1.725 -3.548
H 2.057 -2.707 -2.135
H 1.044 1.049 -0.512
H -0.485 1.073 -1.379
H -1.565 -0.240 0.498
H -1.092 1.016 3.425
H -2.666 0.798 2.594
H -2.215 2.394 3.248

1.138 eV higher:
20
positions
C 1.699 -2.020 -2.873
O 1.474 -0.762 -2.211
C 0.400 -0.847 -1.294
O -0.131 -1.889 -1.031
C 0.150 0.494 -0.657
C -0.707 0.294 0.613
N 0.068 -0.362 1.668
O 1.313 -0.470 1.432
S -1.028 1.936 1.253
C -1.806 1.508 2.848
O 0.107 2.646 1.577
H 0.904 -2.369 -3.380
H 2.570 -1.813 -3.526
H 2.068 -2.655 -2.103
H 1.058 1.089 -0.505
H -0.454 1.089 -1.358
H -1.672 -0.223 0.577
H -1.081 1.039 3.430
H -2.652 0.834 2.605
H -2.260 2.358 3.286

C=C[C@@H](O/C=C\OC(C)=O)SC:

Relaxed:
24
positions
C -0.295 0.107 3.515
C -0.904 0.305 2.349
C -0.261 0.161 1.008
O 1.109 -0.141 1.201
C 1.952 -0.138 0.138
C 1.815 0.324 -1.105
O 0.675 0.956 -1.566
C 0.548 1.064 -2.919
C -0.756 1.713 -3.260
O 1.377 0.679 -3.695
S -1.118 -1.082 -0.004
C -1.015 -2.503 1.100
H -0.837 0.231 4.442
H 0.747 -0.170 3.566
H -1.950 0.582 2.310
H -0.376 1.082 0.437
H 2.900 -0.581 0.396
H 2.615 0.214 -1.818
H -0.804 1.880 -4.330
H -1.570 1.061 -2.948
H -0.857 2.653 -2.723
H 0.023 -2.715 1.342
H -1.585 -2.340 2.011
H -1.434 -3.344 0.552

6.380 eV higher:
24
positions
C -0.392 0.124 3.403
C -0.818 0.251 2.366
C -0.315 0.173 0.980
O 1.030 -0.202 1.088
C 1.859 -0.158 0.149
C 1.630 0.352 -1.132
O 0.777 0.987 -1.580
C 0.502 1.075 -2.928
C -0.769 1.692 -3.237
O 1.250 0.666 -3.778
S -1.146 -1.181 -0.068
C -1.064 -2.609 1.129
H -0.867 0.100 4.442
H 0.726 -0.214 3.504
H -2.142 0.603 2.376
H -0.430 1.074 0.436
H 2.890 -0.521 0.391
H 2.659 0.272 -1.877
H -0.899 1.793 -4.285
H -1.605 1.035 -2.984
H -0.842 2.814 -2.720
H 0.075 -2.695 1.387
H -1.626 -2.390 1.900
H -1.555 -3.527 0.565

C#CC/C=C(/C)c1ccc(Cl)cc1:

5.903 eV higher:
24
positions
C 1.934 3.471 0.435
C 1.702 2.589 1.012
C 1.191 1.107 1.629
C -0.173 1.165 1.599
C -1.017 0.259 0.821
C -2.398 0.145 0.876
C -0.469 -0.636 -0.147
C 0.370 0.038 -1.252
C 0.930 -0.882 -2.107
C 0.771 -2.165 -2.132
Cl 1.398 -3.088 -3.404
C -0.179 -2.861 -1.178
C -0.759 -1.928 -0.363
H 2.252 4.525 0.039
H 1.555 0.423 0.977
H 1.438 1.128 2.660
H -0.845 1.872 2.278
H -2.859 -0.849 1.222
H -3.040 0.483 0.062
H -2.819 0.804 1.766
H 0.613 1.082 -1.150
H 1.753 -0.461 -2.911
H -0.331 -3.779 -1.252
H -1.432 -2.417 0.462

Relaxed:
24
positions
C 1.970 3.520 0.472
C 1.633 2.490 0.998
C 1.193 1.237 1.617
C -0.306 1.098 1.614
C -1.019 0.273 0.837
C -2.514 0.186 0.970
C -0.401 -0.580 -0.208
C 0.440 -0.028 -1.178
C 1.008 -0.819 -2.170
C 0.731 -2.178 -2.193
Cl 1.437 -3.172 -3.423
C -0.107 -2.754 -1.247
C -0.674 -1.949 -0.267
H 2.273 4.429 0.016
H 1.656 0.399 1.096
H 1.554 1.214 2.647
H -0.837 1.723 2.322
H -2.829 -0.830 1.213
H -2.997 0.453 0.030
H -2.876 0.850 1.752
H 0.646 1.033 -1.162
H 1.655 -0.387 -2.919
H -0.311 -3.813 -1.283
H -1.323 -2.400 0.470